# Bond strengths of CN(C)c1ccc(C(N)=O)o1, computed (gas phase, 298.15 K, machine-learned potential, ±0.5 kcal/mol)

bond: radicals formed | bond dissociation enthalpy (kcal/mol)
C-H: CN(C)c1c[c]c(C(N)=O)o1 + [H] | 120.8
C-H: CN(C)c1[c]cc(C(N)=O)o1 + [H] | 120.5
C-C: CN(C)c1cc[c]o1 + N[C]=O | 111.4
N-H: CN(C)c1ccc(C([NH])=O)o1 + [H] | 110.2
C-N: C[N]C + NC(=O)c1cc[c]o1 | 105.2
C-N: CN(C)c1ccc([C]=O)o1 + [NH2] | 97.9
C-H: [CH2]N(C)c1ccc(C(N)=O)o1 + [H] | 91.8
C-N: [CH3] + C[N]c1ccc(C(N)=O)o1 | 61.3